Geometry and vibrations (computed, isolated molecules, Å, at the energy minimum)

CC(C)(C)C#Cc1ccnnc1/N=N/c1cc(C(F)F)cnn1, C15H14F2N6:

Vibrational wavenumbers, cm⁻¹: 14, 22, 29, 39, 51, 62, 64, 99, 118, 137, 151, 166, 204, 224, 228, 250, 277, 282, 288, 323, 332, 344, 358, 359, 425, 439, 465, 472, 502, 542, 551, 556, 571, 592, 595, 623, 665, 691, 738, 758, 792, 800, 835, 872, 894, 943, 952, 955, 960, 966, 975, 991, 993, 1032, 1058, 1059, 1072, 1116, 1121, 1123, 1148, 1173, 1195, 1214, 1238, 1244, 1251, 1262, 1300, 1334, 1370, 1382, 1399, 1401, 1406, 1418, 1430, 1454, 1454, 1483, 1493, 1495, 1507, 1508, 1527, 1561, 1567, 1595, 1613, 1642, 2288, 3032, 3033, 3036, 3091, 3112, 3113, 3117, 3121, 3126, 3130, 3199, 3206, 3217, 3228
Zero-point energy: 725.1 kJ/mol
Entropy at 298.15 K (vibrations below 60 cm^-1 counted as 60): 642.9 J/(mol K)
Rotational constants (GHz): 0.310, 0.160, 0.111

37
C15H14F2N6
N -1.38 1.09 1.27
N -1.33 0.27 0.33
C -0.10 -0.92 4.09
C -0.99 -0.39 5.02
C -2.94 3.86 -2.75
F -2.95 4.69 -1.68
N -0.97 0.18 -1.93
N -1.90 0.53 4.72
H 4.06 -3.00 -0.52
C 1.43 -1.38 0.90
N -1.97 0.98 3.47
H 1.86 -0.12 -1.44
H 3.32 0.02 -0.43
C 2.72 -0.66 -1.04
H 0.64 -1.65 4.38
C -0.18 -0.50 2.78
H 1.96 -3.13 -1.94
C -1.63 1.80 -3.41
C 0.70 -0.98 1.77
H -1.65 2.12 -4.44
C 2.25 -1.87 -0.22
H -0.97 -0.70 6.05
C -2.15 2.12 -1.11
F -2.30 4.49 -3.76
N -1.02 0.65 -3.17
C -1.18 0.48 2.54
C -1.49 0.90 -0.94
C 1.38 -2.77 -1.09
H 3.13 -3.50 0.90
H -2.55 2.65 -0.27
C 3.46 -2.64 0.31
H 4.08 -2.01 0.94
H 3.33 -1.01 -1.88
C -2.22 2.58 -2.40
H 1.03 -3.64 -0.53
H -3.97 3.70 -3.06
H 0.51 -2.22 -1.47

CC(C)(C)/C(=C/[C@@]12CCN[C@@H]1[C@@H](C(=O)O)C2)c1ccnc(Br)c1, C18H23BrN2O2:

Vibrational wavenumbers, cm⁻¹: 16, 24, 26, 36, 37, 63, 82, 110, 117, 153, 170, 178, 204, 217, 250, 259, 266, 270, 301, 307, 310, 329, 352, 353, 381, 389, 411, 438, 447, 467, 490, 540, 585, 603, 617, 633, 644, 671, 702, 708, 741, 750, 769, 788, 837, 843, 864, 870, 882, 899, 909, 946, 946, 952, 956, 962, 974, 991, 997, 1003, 1012, 1029, 1050, 1052, 1068, 1082, 1104, 1129, 1130, 1140, 1166, 1169, 1197, 1208, 1217, 1239, 1242, 1242, 1249, 1255, 1264, 1290, 1297, 1301, 1306, 1328, 1356, 1377, 1381, 1396, 1399, 1404, 1419, 1427, 1436, 1475, 1487, 1490, 1494, 1496, 1500, 1510, 1513, 1529, 1531, 1573, 1629, 1688, 1805, 2976, 3027, 3029, 3034, 3054, 3073, 3080, 3102, 3103, 3104, 3104, 3110, 3111, 3112, 3113, 3121, 3155, 3159, 3184, 3209, 3212, 3537, 3768
Zero-point energy: 1008.4 kJ/mol
Entropy at 298.15 K (vibrations below 60 cm^-1 counted as 60): 653.9 J/(mol K)
Rotational constants (GHz): 0.248, 0.143, 0.120

46
C18H23BrN2O2
C 0.47 -1.87 -0.46
N 3.61 -1.09 -0.12
C -0.08 2.86 2.04
C -1.13 2.27 1.11
H -4.17 -1.70 -0.93
C 3.30 -0.96 -1.54
H 1.92 -4.74 2.58
O 2.21 -4.32 1.77
H 0.81 3.19 1.49
H 2.34 0.96 -1.38
H 4.13 -0.50 -2.07
H -0.59 1.28 -2.35
C -2.23 -0.02 -2.86
H 2.41 -1.16 1.61
H -2.32 2.98 -0.58
C 1.27 -0.55 -0.26
H -0.69 3.65 -0.51
H 0.23 2.15 2.80
H -3.19 1.57 1.33
C -2.36 1.90 1.95
H 1.32 1.11 1.14
C -0.61 1.05 0.36
H -0.50 3.73 2.54
H 4.31 -1.80 0.07
H 1.44 -0.17 -2.41
N -3.21 -0.83 -2.52
C 2.05 -0.09 -1.51
C 1.23 -3.47 1.40
Br -1.97 0.26 -4.72
C -1.54 0.41 -0.62
H -2.12 1.11 2.66
H -2.74 -0.68 0.81
H 0.23 -2.12 -1.49
H -1.93 4.22 0.61
H -2.69 2.78 2.52
C 2.35 -1.35 0.54
H 2.18 -3.31 -0.49
H -0.43 -1.91 0.14
H 3.08 -1.92 -2.02
C 1.60 -2.69 0.18
C -3.37 -1.03 -1.20
C 0.64 0.59 0.47
O 0.21 -3.35 2.04
C -2.58 -0.45 -0.23
C -1.54 3.34 0.09
C -1.37 0.63 -1.98